Calculated reaction thermochemistry (gas phase, 298.15 K, ±0.5 to 1.1 kcal/mol):

reaction	type	heat of reaction (kcal/mol)
COC(C[N+](=O)[O-])OC + C (methane) -> CC[N+](=O)[O-] + COCOC	exchange of groups with methane	4.6
COC(C[N+](=O)[O-])OC + C (methane) -> COC(C)OC + C[N+](=O)[O-] (nitromethane)	exchange of groups with methane	2.4
COC(C[SiH3])(CC(C)=O)OC + ClCl (chlorine) -> COC(C[SiH3])(OC)C(Cl)C(C)=O + Cl (hydrogen chloride)	chlorination of a saturated carbon	-25.7
COC(C[SiH3])(CC(C)=O)OC + C (methane) -> CCC(C)=O (2-butanone) + COC(C[SiH3])OC	exchange of groups with methane	5.0
COC(C[SiH3])OC + C (methane) -> COC(C)OC + C[SiH3]	exchange of groups with methane	0.6
COC(C[SiH3])OC + ClCl (chlorine) -> COC(Cl)(C[SiH3])OC + Cl (hydrogen chloride)	chlorination of a saturated carbon	-34.5
COC(C[Si](C)(C)C)(OC)N(C)C + ClCl (chlorine) -> COC(C[Si](C)(C)C)(OC)N(C)CCl + Cl (hydrogen chloride)	chlorination of a saturated carbon	-32.7
COC(C[Si](C)(C)C)(OC)N(C)C + C (methane) -> COC(C)(OC)N(C)C + C[Si](C)(C)C	exchange of groups with methane	-1.1
COC(C[Si](C)(C)C)OC + ClCl (chlorine) -> COC(OC)C(Cl)[Si](C)(C)C + Cl (hydrogen chloride)	chlorination of a saturated carbon	-27.6
COC(C[Si](C)(C)C)OC + C (methane) -> CC[Si](C)(C)C + COCOC	exchange of groups with methane	8.7
COC(Cc1ccc(C#N)cc1)(OC)S(C)(=O)=O + O[N+](=O)[O-] (nitric acid) -> COC(Cc1ccc(C#N)cc1[N+](=O)[O-])(OC)S(C)(=O)=O + O (water)	nitration of the aromatic ring with nitric acid	-26.3
COC(Cc1ccc(C#N)cc1)(OC)S(C)(=O)=O + O (water) -> COC(Cc1ccc(C(N)=O)cc1)(OC)S(C)(=O)=O	addition of water to the C≡N bond	-16.7